Distorted molecules, computed positions (Å) and forces (eV/Å, ±0.009). Atoms in the order of the SMILES, hydrogens last

C#C[C@H]1C=C[C@H](C(C)(C)C)C=C1

Energy above the relaxed shape: 0.422 eV

atom x y z Fx Fy Fz
C1 3.342 0.471 -3.631 3.827 -0.582 -4.795
C2 2.612 0.549 -2.729 -3.460 0.752 4.456
C3 1.702 0.735 -1.559 1.328 -0.889 0.551
C4 0.292 0.613 -1.963 -0.997 1.421 -2.273
C5 -0.657 -0.057 -1.336 -0.272 -0.186 0.573
C6 -0.369 -0.800 -0.072 -0.850 -0.715 0.463
C7 -1.093 -0.223 1.175 0.412 2.400 -0.032
C8 -0.852 -1.055 2.408 0.490 0.883 1.011
C9 -2.577 -0.103 0.894 -0.538 -1.099 0.401
C10 -0.571 1.237 1.469 -1.372 -0.306 -0.495
C11 1.081 -0.982 0.168 0.312 0.461 -0.605
C12 2.023 -0.307 -0.479 1.114 0.628 -0.503
H13 4.021 0.364 -4.483 -0.775 0.130 0.968
H14 1.913 1.726 -1.120 -0.134 -0.171 -0.291
H15 0.022 1.153 -2.909 0.272 -0.531 0.962
H16 -1.680 -0.054 -1.720 0.422 -0.059 0.086
H17 -0.833 -1.793 -0.151 0.141 -0.108 -0.189
H18 -1.153 -2.058 2.241 -0.385 -1.114 0.003
H19 0.209 -1.060 2.707 -0.351 0.004 -0.218
H20 -1.403 -0.635 3.280 0.202 -0.343 -0.657
H21 -3.094 0.233 1.792 -0.036 -0.112 0.122
H22 -2.984 -1.100 0.618 0.044 0.588 0.088
H23 -2.834 0.613 0.133 0.134 0.175 -0.462
H24 0.481 1.222 1.641 0.766 0.070 0.326
H25 -1.113 1.674 2.338 0.449 -0.358 -0.498
H26 -0.761 1.888 0.595 0.062 -0.293 0.399
H27 1.390 -1.691 0.890 0.141 -0.609 0.644
H28 3.108 -0.445 -0.281 -0.945 -0.037 -0.035

C=CCc1cccc(/C=C/CN)c1

Energy above the relaxed shape: 11.653 eV

atom x y z Fx Fy Fz
C1 -1.670 -3.681 -1.824 -5.765 0.757 -5.536
C2 -1.143 -3.785 -0.723 0.561 4.579 9.594
C3 -1.550 -2.912 0.601 2.038 8.887 -13.428
C4 -0.897 -1.651 1.037 1.302 -2.388 -3.153
C5 -0.355 -1.744 2.280 4.130 7.424 -1.719
C6 0.543 -0.687 2.676 -1.844 1.646 -5.284
C7 0.846 0.420 1.736 -2.983 -4.430 -1.768
C8 0.360 0.470 0.359 -3.133 -5.375 0.783
C9 0.615 1.421 -0.696 6.699 3.714 11.904
C10 1.437 2.536 -0.156 -7.382 -6.588 -20.402
C11 1.603 3.662 -1.593 -5.414 -0.842 6.647
N12 1.081 4.966 -1.053 -3.756 -8.452 6.653
C13 -0.579 -0.765 -0.016 4.576 3.900 7.094
H14 -2.711 -3.179 -1.989 2.155 -0.941 0.205
H15 -1.291 -4.362 -2.503 0.451 -0.669 -2.317
H16 -0.248 -3.953 -0.330 4.221 -2.718 -0.220
H17 -2.471 -2.522 0.376 -2.991 0.763 -1.265
H18 -1.790 -3.437 1.223 -3.450 -10.704 12.725
H19 -0.516 -2.307 3.042 -1.705 -4.528 3.791
H20 0.920 -0.581 3.620 0.960 -0.058 2.275
H21 1.490 1.107 2.068 2.367 2.720 1.145
H22 0.167 1.444 -1.526 -2.878 0.021 -6.450
H23 1.706 2.932 0.567 4.541 5.557 12.521
H24 1.061 3.268 -2.400 -1.084 -0.727 -0.886
H25 2.553 3.610 -1.820 5.026 0.753 -0.899
H26 1.401 5.544 -1.623 1.962 7.602 -5.632
H27 0.083 4.940 -0.544 3.398 0.397 -2.518
H28 -1.083 -0.688 -0.861 -2.004 -0.296 -3.860

N#CC[C@@](O)(Cl)C#N

Energy above the relaxed shape: 6.833 eV

atom x y z Fx Fy Fz
N1 2.203 -0.467 -1.905 0.047 -0.006 -0.036
C2 1.194 -0.594 -1.359 -0.066 -0.002 0.064
C3 -0.087 -0.757 -0.680 0.038 -1.059 -0.560
C4 -0.209 0.093 0.582 -3.293 -24.232 4.400
O5 -1.464 -0.177 1.094 -1.320 -1.149 0.552
Cl6 1.080 -0.363 1.749 0.813 -0.762 0.809
C7 -0.062 1.191 0.364 4.601 39.280 -7.665
N8 0.040 2.661 0.070 -0.848 -12.184 2.401
H9 -0.897 -0.476 -1.352 -0.006 0.038 0.051
H10 -0.223 -1.796 -0.385 0.003 -0.051 -0.021
H11 -1.599 0.344 1.892 0.031 0.125 0.003